# Bond strengths (computed, isolated molecules, 298.15 K, ±0.5 kcal/mol)

## O=C1CC(C2CC2)CN1O

| bond | radicals formed | bond dissociation enthalpy (kcal/mol) |
| --- | --- | --- |
| C-H | O=C1CC(C2[CH]C2)CN1O + hydrogen atom ([H]) | 109.1 |
| C-H | O=C1CC([C]2CC2)CN1O + hydrogen atom ([H]) | 106.9 |
| C-C | O=C1C[CH]CN1O + [CH]1CC1 | 98.0 |
| C-H | O=C1C[C](C2CC2)CN1O + hydrogen atom ([H]) | 96.0 |
| C-H | O=C1[CH]C(C2CC2)CN1O + hydrogen atom ([H]) | 94.7 |
| C-H | O=C1CC(C2CC2)[CH]N1O + hydrogen atom ([H]) | 93.6 |
| O-H | [O]N1CC(C2CC2)CC1=O + hydrogen atom ([H]) | 79.9 |
| N-O | O=C1CC(C2CC2)C[N]1 + hydroxyl radical ([OH]) | 69.8 |

## CCCc1cccc(C=O)c1

| bond | radicals formed | bond dissociation enthalpy (kcal/mol) |
| --- | --- | --- |
| C-H | CCCc1cc[c]c(C=O)c1 + hydrogen atom ([H]) | 113.6 |
| C-H | CCCc1[c]c(C=O)ccc1 + hydrogen atom ([H]) | 113.3 |
| C-H | CCCc1c[c]cc(C=O)c1 + hydrogen atom ([H]) | 112.7 |
| C-H | CCCc1[c]ccc(C=O)c1 + hydrogen atom ([H]) | 112.6 |
| C-C | [CH2]CC + O=Cc1c[c]ccc1 | 103.2 |
| C-H | [CH2]CCc1cccc(C=O)c1 + hydrogen atom ([H]) | 101.5 |
| C-C | CCCc1c[c]ccc1 + formyl radical ([CH]=O) | 99.1 |
| C-H | C[CH]Cc1cccc(C=O)c1 + hydrogen atom ([H]) | 99.0 |
| C-H | CCCc1cccc([C]=O)c1 + hydrogen atom ([H]) | 90.8 |
| C-C | methyl radical ([CH3]) + [CH2]Cc1cccc(C=O)c1 | 90.2 |
| C-H | CC[CH]c1cccc(C=O)c1 + hydrogen atom ([H]) | 88.0 |
| C-C | ethyl radical ([CH2]C) + [CH2]c1cccc(C=O)c1 | 77.2 |